Calculated tautomers (isolated molecules, 298.15 K, from a machine-learned potential, ±0.4 kcal/mol)

{"tautomer_a": "NC1CC(O)CC=C1O", "tautomer_b": "NC1CC(O)CCC1=O", "delta_h_a_to_b_kcal_per_mol": -8.5, "delta_g_a_to_b_kcal_per_mol": -9.5, "b_at_equilibrium": ">99"}
{"tautomer_a": "NC1=CC(O)CCC1O", "tautomer_b": "NC1CC(O)CCC1=O", "delta_h_a_to_b_kcal_per_mol": -8.8, "delta_g_a_to_b_kcal_per_mol": -8.9, "b_at_equilibrium": ">99"}
{"tautomer_a": "NC1=C(O)CCC(O)C1", "tautomer_b": "NC1CC(O)CCC1=O", "delta_h_a_to_b_kcal_per_mol": -5.9, "delta_g_a_to_b_kcal_per_mol": -6.1, "b_at_equilibrium": ">99"}
{"tautomer_a": "N=C1CC(O)CCC1O", "tautomer_b": "NC1CC(O)CCC1=O", "delta_h_a_to_b_kcal_per_mol": -3.9, "delta_g_a_to_b_kcal_per_mol": -4.6, "b_at_equilibrium": ">99"}